Computed geometry (isolated molecules, Å, at the energy minimum)

41
C12H19BN2O6S
H -0.872 -2.733 1.712
O 2.961 2.345 2.287
C -2.237 0.301 1.532
C 0.516 -1.080 -1.420
C -0.318 0.120 -0.947
C -0.431 1.472 2.655
H -1.192 2.069 0.815
H -2.917 0.843 2.187
H 2.638 3.140 1.864
C -0.293 -2.042 -2.250
C -0.955 1.135 1.328
C 0.129 0.383 0.519
H -1.632 -0.935 3.024
H 0.902 -2.829 -0.130
H 2.105 0.795 -0.255
H -0.812 0.243 -3.926
H 0.867 -1.084 1.941
H 1.232 2.201 0.239
H -2.238 0.881 -3.052
O 0.478 -3.020 -2.753
H 3.339 0.205 3.173
H -0.105 -3.606 -3.252
N -0.036 1.694 3.720
C -1.234 1.097 -3.406
S -0.203 1.536 -2.041
H -1.554 -1.962 0.297
O 2.753 0.034 2.431
H 2.125 -1.575 -0.030
C 0.296 -1.070 1.015
O -0.821 2.649 -1.373
O 1.140 1.663 -2.534
C 1.455 1.175 0.542
H -2.742 0.185 0.571
H -1.376 -0.143 -0.981
C 1.056 -1.750 -0.120
B 2.380 1.200 1.830
N -1.990 -1.017 2.079
H -1.231 1.974 -4.049
H 1.350 -0.749 -2.038
O -1.480 -1.979 -2.456
C -1.054 -1.762 1.250

Structure: CS(=O)(=O)[C@H]1[C@H](C(=O)O)C[C@@H]2CNC[C@@H](C#N)[C@@]21CB(O)O

21
C6H6F6O2S
C 0.669 -0.148 -0.643
H -1.974 2.267 -0.591
S -2.033 0.083 0.274
O -2.348 -1.200 -0.272
C 0.484 -1.145 0.445
C 1.893 0.707 -0.818
F 2.119 -0.375 1.962
H -3.422 1.340 -1.071
H 0.039 0.918 1.192
F 2.811 0.042 -1.547
C 1.513 -1.472 1.482
C -0.271 0.161 0.484
F 0.139 -0.482 -1.844
O -2.602 0.513 1.512
H -1.856 1.013 -1.875
F 2.461 -2.266 0.985
C -2.341 1.310 -0.950
F 0.952 -2.098 2.512
F 1.544 1.818 -1.509
H -0.115 -1.995 0.144
H 2.337 1.008 0.127

Structure: CS(=O)(=O)[C@H]1[C@H](C(F)(F)F)[C@]1(F)C(F)F

21
C6H6F6O2S
F 0.698 0.482 -3.057
H -0.197 1.610 2.123
C 2.206 -1.201 0.375
H -0.442 -1.783 0.673
F 1.372 0.971 0.131
C -0.358 -0.779 0.275
H 0.327 -1.672 -1.616
C -1.039 1.745 1.453
H -0.765 2.299 0.563
C -0.288 0.304 -2.166
F 1.912 -2.495 0.114
S -1.688 0.168 1.014
F -1.355 -0.121 -2.833
F -0.572 1.497 -1.648
C 1.039 -0.337 -0.018
C 0.144 -0.713 -1.151
H -1.865 2.229 1.971
H 3.116 -0.926 -0.156
O -2.702 0.339 0.024
F 2.424 -1.082 1.701
O -1.967 -0.534 2.229

Structure: CS(=O)(=O)[C@H]1[C@@H](C(F)(F)F)[C@]1(F)C(F)F

40
C12H17ClN2O7S
H 2.840 3.144 1.116
C -2.372 -2.131 -1.920
N 1.887 3.315 1.386
O 2.932 0.210 -2.013
C 1.391 0.979 0.833
H 1.452 -0.565 2.392
C -1.075 -0.961 2.240
O -0.221 2.744 0.780
H -1.711 -0.304 -1.125
Cl -5.217 -0.704 3.378
H 0.647 0.150 -3.590
H -0.191 0.862 -0.576
C -3.642 -0.804 2.948
H 1.681 -1.499 -0.968
H -0.066 1.714 -3.041
C 0.167 -1.942 0.446
O -1.066 -1.382 0.869
N -0.439 0.291 2.500
H -1.600 -0.432 -2.883
C 0.792 0.402 -0.469
C -1.418 -0.965 -1.943
C 0.846 1.161 -3.254
O 2.116 2.472 -1.436
C 0.695 -1.110 -0.719
O -0.066 -1.352 -1.907
H -3.424 -1.855 -2.102
O 0.047 -3.273 0.114
H -0.528 -3.358 -0.664
H -0.566 -1.734 2.824
H 1.600 4.279 1.381
C 0.950 2.441 0.934
C -2.482 -0.883 2.636
H 0.889 -1.918 1.258
C 0.977 0.396 2.218
H 2.482 0.921 0.796
H -0.961 1.072 2.123
H 1.453 1.707 -3.973
O -2.055 -3.279 -1.735
S 1.833 1.107 -1.794
H 1.422 1.081 2.943

Structure: CS(=O)(=O)[C@H]1[C@H](OCC=O)[C@H](O)O[C@H](C#CCl)NC[C@@H]1C(N)=O